# Bond dissociation enthalpy by substituent, calculated (gas phase, 298.15 K, ±0.5 kcal/mol)

substituent	molecule	product	bond dissociation enthalpy (kcal/mol)
vinyl	C=CC(O)(O)CCl	C=C[C](O)CCl + [OH]	84.4
4-nitrophenyl	O=[N+]([O-])c1ccc(C(O)(O)CCl)cc1	O=[N+]([O-])c1ccc([C](O)CCl)cc1 + [OH]	86.9
4-pyridyl	OC(O)(CCl)c1ccncc1	[OH] + O[C](CCl)c1ccncc1	88.1
difluoromethyl	OC(O)(CCl)C(F)F	[OH] + O[C](CCl)C(F)F	97.1
H	OC(O)CCl	[OH] + O[CH]CCl	97.6
dimethylamino	CN(C)C(O)(O)CCl	CN(C)[C](O)CCl + [OH]	99.0

substituent	molecule	product	bond dissociation enthalpy (kcal/mol)
benzyl	CN(C)CCc1cccc(Cc2ccccc2)c1	CN(C)CCc1[c]ccc(Cc2ccccc2)c1 + [H]	112.6
trifluoromethyl	CN(C)CCc1cccc(C(F)(F)F)c1	CN(C)CCc1[c]ccc(C(F)(F)F)c1 + [H]	112.8
tert-butyl	CN(C)CCc1cccc(C(C)(C)C)c1	CN(C)CCc1[c]ccc(C(C)(C)C)c1 + [H]	112.8
cyclopropyl	CN(C)CCc1cccc(C2CC2)c1	CN(C)CCc1[c]ccc(C2CC2)c1 + [H]	113.0
nitro	CN(C)CCc1cccc([N+](=O)[O-])c1	CN(C)CCc1[c]ccc([N+](=O)[O-])c1 + [H]	113.0
methylthio	CSc1cccc(CCN(C)C)c1	CSc1cc[c]c(CCN(C)C)c1 + [H]	113.1
bromo	CN(C)CCc1cccc(Br)c1	CN(C)CCc1[c]ccc(Br)c1 + [H]	113.3
mercapto	CN(C)CCc1cccc(S)c1	CN(C)CCc1[c]ccc(S)c1 + [H]	113.3
chloro	CN(C)CCc1cccc(Cl)c1	CN(C)CCc1[c]ccc(Cl)c1 + [H]	113.3
acetamido	CC(=O)Nc1cccc(CCN(C)C)c1	CC(=O)Nc1cc[c]c(CCN(C)C)c1 + [H]	113.3
acetoxy	CC(=O)Oc1cccc(CCN(C)C)c1	CC(=O)Oc1cc[c]c(CCN(C)C)c1 + [H]	113.4
fluoro	CN(C)CCc1cccc(F)c1	CN(C)CCc1[c]ccc(F)c1 + [H]	113.6

substituent	molecule	product	bond dissociation enthalpy (kcal/mol)
methylsulfonyl	CON1CC(S(C)(=O)=O)CC1=O	CON1[CH]C(S(C)(=O)=O)CC1=O + [H]	92.0
fluoro	CON1CC(F)CC1=O	CON1[CH]C(F)CC1=O + [H]	92.9
acetoxy	CON1CC(OC(C)=O)CC1=O	CON1[CH]C(OC(C)=O)CC1=O + [H]	93.2
trifluoromethyl	CON1CC(C(F)(F)F)CC1=O	CON1[CH]C(C(F)(F)F)CC1=O + [H]	93.8
hydroxy	CON1CC(O)CC1=O	CON1[CH]C(O)CC1=O + [H]	93.8
amino	CON1CC(N)CC1=O	CON1[CH]C(N)CC1=O + [H]	94.0
methoxycarbonyl	COC(=O)C1CC(=O)N(OC)C1	COC(=O)C1[CH]N(OC)C(=O)C1 + [H]	94.1
isopropyl	CON1CC(C(C)C)CC1=O	CON1[CH]C(C(C)C)CC1=O + [H]	94.2
benzyl	CON1CC(Cc2ccccc2)CC1=O	CON1[CH]C(Cc2ccccc2)CC1=O + [H]	94.2
hydroxymethyl	CON1CC(CO)CC1=O	CON1[CH]C(CO)CC1=O + [H]	94.3
ethyl	CCC1CC(=O)N(OC)C1	CCC1[CH]N(OC)C(=O)C1 + [H]	94.4
dimethylamino	CON1CC(N(C)C)CC1=O	CON1[CH]C(N(C)C)CC1=O + [H]	94.4